Calculated conformers (isolated molecules, atoms numbered as in the SMILES, hydrogens last, machine-learned potential, ±0.1 kcal/mol):

CN[C@@H]1CCC[C@@H]1N(O)CN

conformer: shape, ΔE (kcal/mol)
1: C1-N2-C3-C4 -160°; C6-C7-N8-O9 178°; C7-N8-O9-H24 68°; C7-N8-C10-N11 180°; N8-C10-N11-H27 58°; hydrogen bond O9-H···N2 1.86 Å, 0.00
2: C1-N2-C3-C4 -69°; C6-C7-N8-O9 -51°; C7-N8-O9-H24 -78°; C7-N8-C10-N11 -67°; N8-C10-N11-H27 -56°; hydrogen bond O9-H···N2 2.01 Å, 0.32
3: C1-N2-C3-C4 -84°; C6-C7-N8-O9 178°; C7-N8-O9-H24 -74°; C7-N8-C10-N11 63°; N8-C10-N11-H27 144°; hydrogen bond O9-H···N11 2.16 Å, 0.60
4: C1-N2-C3-C4 -67°; C6-C7-N8-O9 -49°; C7-N8-O9-H24 -76°; C7-N8-C10-N11 -60°; N8-C10-N11-H27 177°; hydrogen bond O9-H···N2 2.00 Å, 1.80
5: C1-N2-C3-C4 -73°; C6-C7-N8-O9 -42°; C7-N8-O9-H24 -74°; C7-N8-C10-N11 172°; N8-C10-N11-H27 60°; hydrogen bond O9-H···N2 2.01 Å, 3.36

CN[C@@H]1CCC[C@H]1N(O)CN

1: C1-N2-C3-C4 -66°; C6-C7-N8-O9 -173°; C7-N8-O9-H24 -56°; C7-N8-C10-N11 180°; N8-C10-N11-H27 -56°; hydrogen bond O9-H···N2 1.93 Å, 0.00
2: C1-N2-C3-C4 -66°; C6-C7-N8-O9 -68°; C7-N8-O9-H24 -74°; C7-N8-C10-N11 59°; N8-C10-N11-H27 147°; hydrogen bond O9-H···N11 2.17 Å, 0.20
3: C1-N2-C3-C4 -168°; C6-C7-N8-O9 46°; C7-N8-O9-H24 121°; C7-N8-C10-N11 -175°; N8-C10-N11-H27 -65°, 1.75
4: C1-N2-C3-C4 -70°; C6-C7-N8-O9 -67°; C7-N8-O9-H24 120°; C7-N8-C10-N11 -180°; N8-C10-N11-H27 56°, 2.00
5: C1-N2-C3-C4 -167°; C6-C7-N8-O9 -72°; C7-N8-O9-H24 123°; C7-N8-C10-N11 52°; N8-C10-N11-H27 55°, 2.99

CN[C@@H]1CCC[C@@H]1S(=O)(=O)Nc1cccnc1NC(=O)NC1CC1

1: C1-N2-C3-C4 -73°; C6-C7-S8-O9 71°; C7-S8-N11-C12 177°; S8-N11-C12-C13 83°; N16-C17-N18-C19 0°; hydrogen bond N11-H···N2 2.05 Å; hydrogen bond N18-H···N2 2.22 Å; hydrogen bond N21-H···N16 1.93 Å, 0.00
2: C1-N2-C3-C4 -163°; C6-C7-S8-O9 32°; C7-S8-N11-C12 -171°; S8-N11-C12-C13 -82°; N16-C17-N18-C19 -3°; hydrogen bond N11-H···N2 2.03 Å; hydrogen bond N18-H···N2 2.22 Å; hydrogen bond N21-H···N16 1.93 Å, 1.71
3: C1-N2-C3-C4 -84°; C6-C7-S8-O9 -179°; C7-S8-N11-C12 71°; S8-N11-C12-C13 67°; N16-C17-N18-C19 135°; hydrogen bond N2-H···O10 2.24 Å; hydrogen bond N11-H···O20 1.80 Å, 3.11
4: C1-N2-C3-C4 -169°; C6-C7-S8-O9 176°; C7-S8-N11-C12 72°; S8-N11-C12-C13 67°; N16-C17-N18-C19 133°; hydrogen bond N11-H···O20 1.82 Å, 4.06
5: C1-N2-C3-C4 -153°; C6-C7-S8-O9 60°; C7-S8-N11-C12 82°; S8-N11-C12-C13 66°; N16-C17-N18-C19 134°; hydrogen bond N11-H···O20 1.81 Å, 5.99